Computed forces (±0.009 eV/Å), one bond to hydrogen stretched or pressed. Atoms in the order of the SMILES, hydrogens last

molecule,bond,relaxed length (Å),length (Å),"force on H, away from its neighbour (eV/Å)",energy above the relaxed shape (eV)
FCC=C=CCC1CCC1,C8–H19,1.09,1.19,-2.63,0.16
C=CC[C@@H](F)CC,C3–H12,1.09,1.20,-2.57,0.16